Vibrations (computed, gas phase, harmonic)

CC(C)c1ccoc1, C7H10O

Harmonic vibrations (cm^-1): 53, 141, 195, 232, 270, 319, 408, 472, 615, 630, 676, 739, 801, 866, 887, 895, 932, 974, 983, 1045, 1072, 1098, 1141, 1188, 1208, 1258, 1295, 1347, 1363, 1402, 1420, 1427, 1493, 1497, 1508, 1515, 1544, 1643, 3032, 3033, 3036, 3104, 3109, 3119, 3121, 3253, 3277, 3289
Zero-point energy: 4.211 eV
Entropy at 298.15 K (vibrations below 60 cm^-1 counted as 60): 364.0 J/(mol K)
Rotational constants (GHz): 4.397, 1.333, 1.308

CC(C)c1cocc1-c1ccccc1, C13H14O

Harmonic vibrations (cm^-1): 37, 74, 84, 113, 146, 188, 237, 265, 277, 303, 336, 390, 413, 437, 506, 559, 616, 628, 632, 690, 701, 711, 763, 790, 811, 860, 886, 907, 931, 937, 973, 989, 1004, 1006, 1020, 1054, 1085, 1098, 1101, 1141, 1162, 1173, 1200, 1200, 1233, 1257, 1305, 1336, 1343, 1354, 1362, 1403, 1422, 1425, 1480, 1492, 1497, 1509, 1515, 1525, 1588, 1619, 1639, 1661, 3031, 3033, 3045, 3103, 3110, 3114, 3122, 3178, 3184, 3194, 3202, 3209, 3276, 3280
Zero-point energy: 6.415 eV
Entropy at 298.15 K (vibrations below 60 cm^-1 counted as 60): 460.8 J/(mol K)
Rotational constants (GHz): 1.115, 0.491, 0.382

CC(C)c1cocc1C(N)=O, C8H11NO2

Harmonic vibrations (cm^-1): 46, 80, 142, 149, 184, 226, 250, 276, 308, 372, 394, 421, 445, 534, 560, 615, 622, 686, 692, 758, 801, 829, 888, 912, 934, 977, 1072, 1086, 1103, 1122, 1146, 1194, 1201, 1251, 1276, 1338, 1343, 1391, 1401, 1420, 1442, 1493, 1498, 1514, 1520, 1578, 1625, 1631, 1757, 3031, 3033, 3057, 3101, 3108, 3118, 3143, 3272, 3290, 3592, 3723
Zero-point energy: 4.958 eV
Entropy at 298.15 K (vibrations below 60 cm^-1 counted as 60): 426.8 J/(mol K)
Rotational constants (GHz): 1.474, 0.988, 0.652